# Computed conformers (isolated molecules, atoms numbered as in the SMILES, hydrogens last, from a machine-learned potential, ±0.4 kJ/mol)

## CO[C@@H]1CC[C@@]2(Cl)CC[C@H](C(=O)c3cn[nH]n3)[C@]12O

| conformer | shape | relative energy (kJ/mol) |
| --- | --- | --- |
| 1 | C1-O2-C3-C4 -82°; C9-C10-C11-O12 -9°; C10-C11-C13-C14 175°; C10-C18-O19-H35 -67° | 0.00 |
| 2 | C1-O2-C3-C4 -83°; C9-C10-C11-O12 -10°; C10-C11-C13-C14 174°; C10-C18-O19-H35 45° | 7.03 |
| 3 | C1-O2-C3-C4 -84°; C9-C10-C11-O12 -9°; C10-C11-C13-C14 175°; C10-C18-O19-H35 179° | 9.09 |

## CO[C@@H]1CC[C@@]2(Cl)CC[C@@H]3CC[C@@]32N1

| conformer | shape | relative energy (kJ/mol) |
| --- | --- | --- |
| 1 | C1-O2-C3-C4 -168°; O2 on C3 equatorial; Cl7 on C6 axial; C8 on C6 equatorial; C12 on C13 equatorial; C10 on C13 axial | 0.00 |
| 2 | C1-O2-C3-C4 -76°; O2 on C3 equatorial; Cl7 on C6 axial; C8 on C6 equatorial; C12 on C13 equatorial; C10 on C13 axial | 12.33 |
| 3 | C1-O2-C3-C4 70°; O2 on C3 equatorial; Cl7 on C6 axial; C8 on C6 equatorial; C12 on C13 equatorial; C10 on C13 axial | 17.47 |
| 4 | C1-O2-C3-C4 -169° | 18.43 |
| 5 | C1-O2-C3-C4 -72° | 20.90 |

## CO[C@@H]1CC[C@@]2(Cl)CC[C@@H]3CC[C@]32N1

| conformer | shape | relative energy (kJ/mol) |
| --- | --- | --- |
| 1 | C1-O2-C3-C4 -162°; O2 on C3 equatorial; Cl7 on C6 axial; C8 on C6 equatorial; C12 on C13 axial; C10 on C13 equatorial | 0.00 |
| 2 | C1-O2-C3-C4 -71° | 11.83 |
| 3 | C1-O2-C3-C4 77° | 14.93 |
| 4 | C1-O2-C3-C4 70° | 23.27 |
| 5 | C1-O2-C3-C4 -171° | 27.59 |

## CO[C@@H]1CC[C@@]2(Cl)CC[C@H]3CC[C@@]32N1

| conformer | shape | relative energy (kJ/mol) |
| --- | --- | --- |
| 1 | C1-O2-C3-C4 -162°; O2 on C3 axial; Cl7 on C6 equatorial; C8 on C6 axial; C12 on C13 axial; C10 on C13 equatorial | 0.00 |
| 2 | C1-O2-C3-C4 -71°; O2 on C3 axial; Cl7 on C6 equatorial; C8 on C6 axial; C12 on C13 axial; C10 on C13 equatorial | 2.26 |
| 3 | C1-O2-C3-C4 -70° | 12.78 |
| 4 | C1-O2-C3-C4 39°; O2 on C3 axial; Cl7 on C6 equatorial; C8 on C6 axial; C12 on C13 axial; C10 on C13 equatorial | 18.12 |

## CO[C@@H]1CC[C@@]2(OC(F)(F)F)C[C@@H](C)CO[C@]2(NO)C1

| conformer | shape | relative energy (kJ/mol) |
| --- | --- | --- |
| 1 | C1-O2-C3-C4 -76°; C5-C6-O7-C8 68°; C6-O7-C8-F9 -171°; O16-C17-N18-O19 -53°; C17-N18-O19-H38 39°; O2 on C3 equatorial; O7 on C6 axial; C12 on C6 equatorial; O16 on C17 equatorial; N18 on C17 axial; C5 on C6 equatorial; O7 on C6 axial; C14 on C13 equatorial; N18 on C17 axial; C20 on C17 equatorial; hydrogen bond O19-H···O16 2.15 Å | 0.00 |
| 2 | C1-O2-C3-C4 -166°; C5-C6-O7-C8 67°; C6-O7-C8-F9 67°; O16-C17-N18-O19 -55°; C17-N18-O19-H38 -124°; O2 on C3 equatorial; O7 on C6 axial; C12 on C6 equatorial; O16 on C17 equatorial; N18 on C17 axial; C5 on C6 equatorial; O7 on C6 axial; C14 on C13 equatorial; N18 on C17 axial; C20 on C17 equatorial | 1.33 |
| 3 | C1-O2-C3-C4 59°; C5-C6-O7-C8 68°; C6-O7-C8-F9 71°; O16-C17-N18-O19 -53°; C17-N18-O19-H38 39°; O2 on C3 equatorial; O7 on C6 axial; C12 on C6 equatorial; O16 on C17 equatorial; N18 on C17 axial; C5 on C6 equatorial; O7 on C6 axial; C14 on C13 equatorial; N18 on C17 axial; C20 on C17 equatorial; hydrogen bond O19-H···O16 2.16 Å | 8.26 |
| 4 | C1-O2-C3-C4 -74°; C5-C6-O7-C8 63°; C6-O7-C8-F9 177°; O16-C17-N18-O19 -164°; C17-N18-O19-H38 -134°; O2 on C3 equatorial; O7 on C6 axial; C12 on C6 equatorial; O16 on C17 equatorial; N18 on C17 axial; C5 on C6 equatorial; O7 on C6 axial; C14 on C13 equatorial; N18 on C17 axial; C20 on C17 equatorial | 15.39 |

## CO[C@@H]1CC[C@@]23CCCCC[C@@]2([N+](=O)[O-])NC[C@H]3C1

| conformer | shape | relative energy (kJ/mol) |
| --- | --- | --- |
| 1 | C1-O2-C3-C4 -166°; C11-C12-N13-O14 55°; O2 on C3 equatorial; C7 on C6 axial; C12 on C6 equatorial; C17 on C18 axial | 0.00 |
| 2 | C1-O2-C3-C4 -72°; C11-C12-N13-O14 -43°; O2 on C3 equatorial; C7 on C6 axial; C12 on C6 equatorial; C17 on C18 axial | 0.42 |
| 3 | C1-O2-C3-C4 -166°; C11-C12-N13-O14 137°; O2 on C3 equatorial; C7 on C6 axial; C12 on C6 equatorial; C17 on C18 axial | 0.92 |